## Effects of one substituent, calculated (gas phase, 298.15 K, from a machine-learned potential, ±1.9 kJ/mol)

### Bond dissociation enthalpy

substituent: molecule, product, bond dissociation enthalpy (kJ/mol)
- methylthio: CSCCCC1CCC1, CSC[CH]CC1CCC1 + [H], 408
- 4-pyridyl: c1cc(CCCC2CCC2)ccn1, [CH](Cc1ccncc1)CC1CCC1 + [H], 414
- aminomethyl: NCCCCC1CCC1, NCC[CH]CC1CCC1 + [H], 414
- amino: NCCCC1CCC1, NC[CH]CC1CCC1 + [H], 416
- fluoro: FCCCC1CCC1, FC[CH]CC1CCC1 + [H], 418

- ethyl: CCc1cccnc1, CCc1cc[c]nc1 + [H], 449
- 4-methoxyphenyl: COc1ccc(-c2cccnc2)cc1, COc1ccc(-c2cc[c]nc2)cc1 + [H], 450
- phenyl: c1ccc(-c2cccnc2)cc1, [c]1ccc(-c2ccccc2)cn1 + [H], 450
- mercapto: Sc1cccnc1, Sc1cc[c]nc1 + [H], 452
- amino: Nc1cccnc1, Nc1cc[c]nc1 + [H], 453

### Deprotonation enthalpy

substituent: molecule, product, deprotonation enthalpy (kJ/mol)
- formyl: CC#CCC(C=O)C(=O)O, CC#CC[C-](C=O)C(=O)O, 1365
- 4-(trifluoromethyl)phenyl: CC#CCC(C(=O)O)c1ccc(C(F)(F)F)cc1, CC#CC[C-](C(=O)O)c1ccc(C(F)(F)F)cc1, 1429
- 2-thienyl: CC#CCC(C(=O)O)c1cccs1, CC#CC[C-](C(=O)O)c1cccs1, 1457
- dimethylamino: CC#CCC(C(=O)O)N(C)C, CC#CC[C-](C(=O)O)N(C)C, 1529
- H: CC#CCCC(=O)O, CC#CC[CH-]C(=O)O, 1536